Vibrations of CC(=O)N[C@@]1(O)CC[C@H](Cl)[C@H]1Sc1cccc(C)n1, C13H17ClN2O2S (calculated, isolated molecules, harmonic)

Harmonic vibrations (cm^-1): 26, 41, 51, 66, 77, 91, 98, 109, 134, 150, 179, 198, 204, 224, 253, 286, 326, 349, 363, 380, 420, 424, 434, 465, 470, 490, 553, 565, 575, 583, 641, 650, 696, 739, 774, 791, 799, 817, 853, 886, 893, 899, 968, 987, 994, 1000, 1006, 1014, 1029, 1033, 1059, 1064, 1095, 1110, 1115, 1124, 1174, 1182, 1193, 1203, 1206, 1253, 1259, 1270, 1296, 1298, 1329, 1348, 1359, 1364, 1403, 1415, 1437, 1470, 1477, 1478, 1489, 1492, 1498, 1505, 1519, 1540, 1612, 1636, 1727, 3046, 3056, 3060, 3073, 3087, 3115, 3124, 3135, 3142, 3143, 3149, 3156, 3191, 3206, 3213, 3455, 3648
Zero-point energy: 181.6 kcal/mol
Entropy at 298.15 K (vibrations below 60 cm^-1 counted as 60): 595.0 J/(mol K)
Rotational constants (GHz): 0.415, 0.246, 0.216